## Conformers (calculated, gas phase, atoms numbered as in the SMILES, hydrogens last, machine-learned potential, ±0.004 eV)

### COC[C@@H](NCF)C(=O)O

conformer: shape | ΔE (eV)
1: C1-O2-C3-C4 178°; O2-C3-C4-N5 172°; C3-C4-N5-C6 -91°; C4-N5-C6-F7 -61°; C3-C4-C8-O9 -135°; hydrogen bond N5-H···O9 2.13 Å; hydrogen bond O10-H···O2 1.80 Å | 0.000
2: C1-O2-C3-C4 174°; O2-C3-C4-N5 -177°; C3-C4-N5-C6 -159°; C4-N5-C6-F7 -60°; C3-C4-C8-O9 -69° | 0.046
3: C1-O2-C3-C4 -178°; O2-C3-C4-N5 59°; C3-C4-N5-C6 -171°; C4-N5-C6-F7 59°; C3-C4-C8-O9 -117° | 0.058
4: C1-O2-C3-C4 76°; O2-C3-C4-N5 62°; C3-C4-N5-C6 -89°; C4-N5-C6-F7 -59°; C3-C4-C8-O9 -126° | 0.080
5: C1-O2-C3-C4 -172°; O2-C3-C4-N5 60°; C3-C4-N5-C6 56°; C4-N5-C6-F7 -70°; C3-C4-C8-O9 22°; hydrogen bond O10-H···N5 2.05 Å | 0.112

### Fc1ccc(-c2ncccc2-c2cccs2)cc1

1: C4-C5-C6-N7 41°; C10-C11-C12-C13 -127° | 0.000
2: C4-C5-C6-N7 -43°; C10-C11-C12-C13 -50° | 0.012

### CCOCC(=O)[C@@H]1CC[C@H]1S

1: C1-C2-O3-C4 -180°; C2-O3-C4-C5 -175°; O3-C4-C5-O6 -169°; C4-C5-C7-C8 -80°; C9-C10-S11-H25 -173° | 0.000
2: C1-C2-O3-C4 174°; C2-O3-C4-C5 -72°; O3-C4-C5-O6 149°; C4-C5-C7-C8 -116°; C9-C10-S11-H25 -86° | 0.021
3: C1-C2-O3-C4 178°; C2-O3-C4-C5 75°; O3-C4-C5-O6 -3°; C4-C5-C7-C8 -119°; C9-C10-S11-H25 -168° | 0.047
4: C1-C2-O3-C4 -178°; C2-O3-C4-C5 75°; O3-C4-C5-O6 2°; C4-C5-C7-C8 -155°; C9-C10-S11-H25 -89° | 0.049
5: C1-C2-O3-C4 68°; C2-O3-C4-C5 -89°; O3-C4-C5-O6 147°; C4-C5-C7-C8 -96°; C9-C10-S11-H25 50° | 0.056

### NC[C@@H]1CCCCN1CN

1: H11-N1-C2-C3 39°; N1-C2-C3-C4 71°; C7-N8-C9-N10 -65°; N8-C9-N10-H26 -71°; C2 on C3 equatorial; C9 on N8 equatorial | 0.000
2: H11-N1-C2-C3 61°; N1-C2-C3-C4 -156°; C7-N8-C9-N10 -57°; N8-C9-N10-H26 61°; C2 on C3 axial; C9 on N8 equatorial; hydrogen bond N10-H···N1 2.14 Å | 0.002
3: H11-N1-C2-C3 173°; N1-C2-C3-C4 -156°; C7-N8-C9-N10 -150°; N8-C9-N10-H26 44°; C2 on C3 equatorial; C9 on N8 equatorial; hydrogen bond N10-H···N1 2.16 Å | 0.004
4: H11-N1-C2-C3 76°; N1-C2-C3-C4 -62°; C7-N8-C9-N10 74°; N8-C9-N10-H26 47°; C2 on C3 axial; C9 on N8 equatorial | 0.036
5: H11-N1-C2-C3 65°; N1-C2-C3-C4 -172°; C7-N8-C9-N10 75°; N8-C9-N10-H26 44°; C2 on C3 axial; C9 on N8 equatorial | 0.065